**Computed geometry of CCOc1cn([C@@H](C)N2c3nn[nH]c3[C@H]3CCCC[C@@H]32)nc1F, C15H21FN6O (gas phase, Å, at the energy minimum)**

Rotational constants (GHz): 0.386, 0.155, 0.145

44
CCOc1cn([C@@H](C)N2c3nn[nH]c3[C@H]3CCCC[C@@H]32)nc1F C15H21FN6O
C -0.2945 -2.2731 1.4321
C 0.1361 -2.6108 -0.8302
H 0.9432 0.9618 1.0913
H 1.1764 -2.8326 2.8938
O -0.9700 3.8113 -1.6219
H -1.3350 -1.9199 1.4354
N 1.8967 1.7546 -1.2039
H 1.7627 -0.1995 3.0816
C 1.2259 -0.5717 -1.5725
C 1.2621 2.9047 -1.2136
H -4.1834 4.3734 -2.2289
H -2.6514 2.7052 -1.1889
H -2.7940 5.3356 -2.7489
C 0.1302 -2.5178 2.8672
N -0.2877 -4.6186 -1.4361
H 0.4685 0.8824 3.5501
H -0.7136 0.4475 1.4008
C 0.5805 -1.1528 0.8132
C -2.2958 3.4103 -1.9466
C -0.0981 2.7838 -1.5431
C 0.6851 -0.0320 2.9977
N 0.3136 -1.2323 -0.6450
C -3.1567 4.6458 -1.9903
H -1.1250 0.8347 -1.9918
H 0.9415 -0.9460 -2.5576
H 0.2806 -1.3342 4.6711
H 2.8483 -1.9284 -1.3675
H 3.2901 -0.3953 -2.1390
H 3.0476 -0.4467 -0.4011
C -0.0540 -1.2084 3.6412
C -0.2641 1.4284 -1.7460
C 0.3353 0.1633 1.5173
N 0.9516 0.8568 -1.5397
C -0.1568 -3.2715 0.3279
H -0.7045 -5.3425 0.4111
H -2.2887 2.8971 -2.9128
H -0.4629 -3.3118 3.3236
N 0.0644 -3.4321 -1.8941
H -1.1226 -0.9779 3.6831
C 2.6996 -0.8494 -1.3479
H -3.1450 5.1510 -1.0271
F 1.8992 4.0297 -0.9341
N -0.4590 -4.5145 -0.1004
H 1.6235 -1.4578 0.9904